## Tautomeric equilibria, calculated (gas phase, 298.15 K, machine-learned potential, ±0.018 eV)

tautomer A        tautomer B        ΔH (A to B) (eV)  ΔG (A to B) (eV)
CC1CCN(S)C(=O)C1  CC1C=C(O)N(S)CC1  0.817             0.841
CC1CCNC(=O)C1     CC1CCN=C(O)C1     0.409             0.422
CC1CCNC(=O)C1     CC1C=C(O)NCC1     0.963             0.967
CN1CCC(F)CC1=O    CN1CCC(F)C=C1O    0.901             0.920
CN1CCC(O)CC1=O    CN1CCC(O)C=C1O    0.941             0.944
CN1CCC(S)CC1=O    CN1CCC(S)C=C1O    0.936             0.962
CN1CCCCC1=O       CN1CCCC=C1O       1.028             1.053
COC1CCNC(=O)C1    COC1CCN=C(O)C1    0.421             0.427
COC1CCNC(=O)C1    COC1C=C(O)NCC1    0.875             0.881
CON1CCCCC1=O      CON1CCCC=C1O      0.799             0.808
CSC1CCNC(=O)C1    CSC1CCN=C(O)C1    0.401             0.415
CSC1CCNC(=O)C1    CSC1C=C(O)NCC1    0.847             0.859
CSN1CCCCC1=O      CSN1CCCC=C1O      0.815             0.825
N#CC1CCNC(=O)C1   N#CC1C=C(O)NCC1   0.858             0.857
N#CC1CCNC(=O)C1   N#CC1CCN=C(O)C1   0.386             0.394
N#CN1CCCCC1=O     N#CN1CCCC=C1O     0.823             0.808